Geometry, computed (isolated molecules, Å, at the energy minimum)

14
C5H6BrNO
N -0.283 -0.935 -0.468
C 1.276 -0.083 2.669
C 0.383 -0.221 0.356
H -2.041 0.690 -2.919
C -0.504 -0.403 -1.765
H -0.309 -1.121 -2.551
H 0.785 0.752 0.079
Br 2.060 1.616 2.481
C 0.613 -0.720 1.702
C -1.503 0.638 -1.983
H -1.998 1.053 -1.113
O -0.100 0.929 -2.069
H 1.418 -0.499 3.653
H 0.204 -1.697 1.928

Structure: Br/C=C\C=N\[C@H]1CO1